Calculated bonds broken and formed (isolated molecules, 298.15 K, bond dissociation enthalpies in kJ/mol, ±2 kJ/mol)

CC(N)C(=O)OCc1ccccc1 + O -> OOCc1ccccc1 + CC(N)C=O; broken O-C in CC(N)C(=O)OCc1ccccc1 416.7, O-H in O 496.4; formed O-O in OOCc1ccccc1 187.0, C-H in CC(N)C=O 371.2; ΔH 913.1 - 558.2 = 354.9 kJ/mol

CCC(N)C(=O)OC + CCl -> C + COC(=O)C(N)C(C)Cl; broken H-C in CCC(N)C(=O)OC 417.5, C-Cl in CCl 349.7; formed H-C in C 438.0, C-Cl in COC(=O)C(N)C(C)Cl 359.9; ΔH 767.2 - 797.9 = -30.7 kJ/mol